**Computed reaction thermochemistry (gas phase, 298.15 K, ±0.8 kcal/mol)**

reaction,type,ΔH (kcal/mol)
CCCNc1cccc(C#N)c1 + O[N+](=O)[O-] = CCCNc1ccc([N+](=O)[O-])c(C#N)c1 + O,nitration of the aromatic ring with nitric acid,-26.0
CCCNc1cccc(C#N)c1 + ClCl = CCCNc1cc(Cl)cc(C#N)c1 + Cl,chlorination of the aromatic ring,-28.6
CCCNc1cccc(C#N)c1 + C = C#N + CCCNc1cccc(C)c1,exchange of groups with methane,10.1
CCCNc1cccc(C#N)c1 + C = CC + CCNc1cccc(C#N)c1,exchange of groups with methane,2.6
CCCNc1cccc(C(=O)O)c1 + O[N+](=O)[O-] = CCCNc1cc(C(=O)O)cc([N+](=O)[O-])c1 + O,nitration of the aromatic ring with nitric acid,-30.4
CCCNc1cccc(C(=O)O)c1 + ClCl = CCC(Cl)Nc1cccc(C(=O)O)c1 + Cl,chlorination of a saturated carbon,-34.4
CCCNc1cccc(C(=O)O)c1 + ClCl = CCCNc1cc(Cl)cc(C(=O)O)c1 + Cl,chlorination of the aromatic ring,-29.3
CCCNc1cccc(C(=O)O)c1 + CO = CCCNc1cccc(C(=O)OC)c1 + O,esterification with methanol,-4.8
CCCNc1cccc(C(=O)OC)c1 + O[N+](=O)[O-] = CCCNc1cc(C(=O)OC)ccc1[N+](=O)[O-] + O,nitration of the aromatic ring with nitric acid,-32.1
CCCNc1cccc(C(=O)OC)c1 + ClCl = CCC(Cl)Nc1cccc(C(=O)OC)c1 + Cl,chlorination of a saturated carbon,-34.6
CCCNc1cccc(C(=O)OC)c1 + O[N+](=O)[O-] = CCCNc1cc(C(=O)OC)cc([N+](=O)[O-])c1 + O,nitration of the aromatic ring with nitric acid,-30.8
CCCNc1cccc(C(=O)OC)c1 + ClCl = CCCNc1cccc(C(=O)OC)c1Cl + Cl,chlorination of the aromatic ring,-25.3
CCCNc1cccc(C)c1 + ClCl = CCCNc1cc(C)ccc1Cl + Cl,chlorination of the aromatic ring,-30.9
CCCNc1cccc(C)c1 + O[N+](=O)[O-] = CCCNc1cc(C)cc([N+](=O)[O-])c1 + O,nitration of the aromatic ring with nitric acid,-32.1
CCCNc1cccc(C)c1 + ClCl = CCCNc1cc(C)cc(Cl)c1 + Cl,chlorination of the aromatic ring,-30.3
CCCNc1cccc(C)c1 + O[N+](=O)[O-] = CCCNc1cc(C)ccc1[N+](=O)[O-] + O,nitration of the aromatic ring with nitric acid,-34.0
CCCNc1cccc(C2CC2)c1 + C = CCC + CNc1cccc(C2CC2)c1,exchange of groups with methane,4.2
CCCNc1cccc(C2CC2)c1 + O[N+](=O)[O-] = CCCNc1cc(C2CC2)ccc1[N+](=O)[O-] + O,nitration of the aromatic ring with nitric acid,-34.5
CCCNc1cccc(C2CC2)c1 + ClCl = CCC(Cl)Nc1cccc(C2CC2)c1 + Cl,chlorination of a saturated carbon,-34.3
CCCNc1cccc(C2CC2)c1 + ClCl = CCCNc1cc(C2CC2)ccc1Cl + Cl,chlorination of the aromatic ring,-31.2
CCCNc1cccc(C=O)c1 + O[N+](=O)[O-] = CCCNc1cccc(C=O)c1[N+](=O)[O-] + O,nitration of the aromatic ring with nitric acid,-25.8
CCCNc1cccc(C=O)c1 + C = C=O + CCCNc1cccc(C)c1,exchange of groups with methane,13.6
CCCNc1cccc(C=O)c1 + NO = CCCNc1cccc(C=NO)c1 + O,oxime formation,-11.8
CCCNc1cccc(C=O)c1 + C#N = CCCNc1cccc(C(O)C#N)c1,addition of hydrogen cyanide to the carbonyl group,-8.5
CCCNc1cccc(CC)c1 + C = CCC + CCc1cccc(NC)c1,exchange of groups with methane,4.4
CCCNc1cccc(CC)c1 + ClCl = CCc1cccc(NC(Cl)CC)c1 + Cl,chlorination of a saturated carbon,-35.2
CCCNc1cccc(CC)c1 + ClCl = CCCNc1cc(CC)ccc1Cl + Cl,chlorination of the aromatic ring,-31.0
CCCNc1cccc(CC)c1 + O[N+](=O)[O-] = CCCNc1cc(CC)ccc1[N+](=O)[O-] + O,nitration of the aromatic ring with nitric acid,-34.1
CCCNc1cccc(CN)c1 + O[N+](=O)[O-] = CCCNc1cc(CN)cc([N+](=O)[O-])c1 + O,nitration of the aromatic ring with nitric acid,-32.3
CCCNc1cccc(CN)c1 + ClCl = CCCNc1cc(CN)ccc1Cl + Cl,chlorination of the aromatic ring,-31.1
CCCNc1cccc(CN)c1 + ClCl = CCCNc1cc(Cl)cc(CN)c1 + Cl,chlorination of the aromatic ring,-30.0
CCCNc1cccc(CN)c1 + ClCl = CC(Cl)CNc1cccc(CN)c1 + Cl,chlorination of a saturated carbon,-32.9